Conformers, calculated (isolated molecules, atoms numbered as in the SMILES, hydrogens last, ±0.004 eV)

O=C(OCC(F)F)OC[N+](=O)[O-]

conformer: shape | relative energy (eV)
- 1: O1-C2-O3-C4 -1°; C2-O3-C4-C5 -81°; O3-C4-C5-F6 178°; O1-C2-O8-C9 8°; C2-O8-C9-N10 77° | 0.000
- 2: O1-C2-O3-C4 -3°; C2-O3-C4-C5 78°; O3-C4-C5-F6 177°; O1-C2-O8-C9 6°; C2-O8-C9-N10 78° | 0.004
- 3: O1-C2-O3-C4 -1°; C2-O3-C4-C5 175°; O3-C4-C5-F6 -69°; O1-C2-O8-C9 6°; C2-O8-C9-N10 78° | 0.013
- 4: O1-C2-O3-C4 4°; C2-O3-C4-C5 106°; O3-C4-C5-F6 176°; O1-C2-O8-C9 6°; C2-O8-C9-N10 79° | 0.025

O=C(NC1C[C@@H]2CC[C@H]2C1)[C@H]1COc2ccccc21

- 1: O1-C2-N3-C4 -1°; C2-N3-C4-C5 78°; O1-C2-C11-C12 59° | 0.000
- 2: O1-C2-N3-C4 -4°; C2-N3-C4-C5 -72°; O1-C2-C11-C12 58° | 0.017

O=C(N[C@@H]1C[C@H]2CC[C@H]2C1)[C@@H]1COc2ccccc21

- 1: O1-C2-N3-C4 3°; C2-N3-C4-C5 -157°; O1-C2-C11-C12 -59° | 0.000
- 2: O1-C2-N3-C4 3°; C2-N3-C4-C5 -135°; O1-C2-C11-C12 -58° | 0.003
- 3: O1-C2-N3-C4 -1°; C2-N3-C4-C5 -152°; O1-C2-C11-C12 -137° | 0.050
- 4: O1-C2-N3-C4 2°; C2-N3-C4-C5 60°; O1-C2-C11-C12 -59° | 0.069
- 5: O1-C2-N3-C4 6°; C2-N3-C4-C5 -165°; O1-C2-C11-C12 22° | 0.076

O=C(N[C@H]1C[C@H]2CC[C@H]2C1)[C@@H]1COc2ccccc21

- 1: O1-C2-N3-C4 3°; C2-N3-C4-C5 82°; O1-C2-C11-C12 -58° | 0.000
- 2: O1-C2-N3-C4 2°; C2-N3-C4-C5 81°; O1-C2-C11-C12 -58° | 0.008
- 3: O1-C2-N3-C4 1°; C2-N3-C4-C5 -62°; O1-C2-C11-C12 -62° | 0.042
- 4: O1-C2-N3-C4 -8°; C2-N3-C4-C5 168°; O1-C2-C11-C12 -139° | 0.046
- 5: O1-C2-N3-C4 6°; C2-N3-C4-C5 82°; O1-C2-C11-C12 25° | 0.075